## Conformers, computed (gas phase, atoms numbered as in the SMILES, hydrogens last, machine-learned potential, ±0.4 kJ/mol)

### N#C[C@H](CCO)C(=O)O

{"conformer": "1", "shape": "C2-C3-C4-C5 171°; C3-C4-C5-O6 -57°; C4-C5-O6-H15 177°; C2-C3-C7-O8 110°; C3-C7-O9-H16 178°", "energy_above_the_lowest_kj_per_mol": 0.0}
{"conformer": "2", "shape": "C2-C3-C4-C5 -55°; C3-C4-C5-O6 -51°; C4-C5-O6-H15 -60°; C2-C3-C7-O8 164°; C3-C7-O9-H16 -178°", "energy_above_the_lowest_kj_per_mol": 0.5}
{"conformer": "3", "shape": "C2-C3-C4-C5 61°; C3-C4-C5-O6 60°; C4-C5-O6-H15 -172°; C2-C3-C7-O8 22°; C3-C7-O9-H16 -177°", "energy_above_the_lowest_kj_per_mol": 1.1}
{"conformer": "4", "shape": "C2-C3-C4-C5 -58°; C3-C4-C5-O6 -67°; C4-C5-O6-H15 88°; C2-C3-C7-O8 19°; C3-C7-O9-H16 -176°", "energy_above_the_lowest_kj_per_mol": 1.6}
{"conformer": "5", "shape": "C2-C3-C4-C5 166°; C3-C4-C5-O6 -58°; C4-C5-O6-H15 -74°; C2-C3-C7-O8 114°; C3-C7-O9-H16 179°", "energy_above_the_lowest_kj_per_mol": 1.8}

### N#CC[C@H](C(=O)O)C(F)F

{"conformer": "1", "shape": "C2-C3-C4-C5 -71°; C3-C4-C5-O6 -7°; C4-C5-O7-H14 179°; C3-C4-C8-F9 58°", "energy_above_the_lowest_kj_per_mol": 0.0}
{"conformer": "2", "shape": "C2-C3-C4-C5 62°; C3-C4-C5-O6 -113°; C4-C5-O7-H14 -178°; C3-C4-C8-F9 -167°", "energy_above_the_lowest_kj_per_mol": 3.5}
{"conformer": "3", "shape": "C2-C3-C4-C5 -156°; C3-C4-C5-O6 5°; C4-C5-O7-H14 -180°; C3-C4-C8-F9 -55°", "energy_above_the_lowest_kj_per_mol": 3.6}
{"conformer": "4", "shape": "C2-C3-C4-C5 49°; C3-C4-C5-O6 -144°; C4-C5-O7-H14 -180°; C3-C4-C8-F9 -64°", "energy_above_the_lowest_kj_per_mol": 6.9}
{"conformer": "5", "shape": "C2-C3-C4-C5 -56°; C3-C4-C5-O6 123°; C4-C5-O7-H14 180°; C3-C4-C8-F9 -179°", "energy_above_the_lowest_kj_per_mol": 7.4}

### N#CC[C@H](C(=O)O)c1ccc(N)cc1

{"conformer": "1", "shape": "C2-C3-C4-C5 -177°; C3-C4-C5-O6 -24°; C4-C5-O7-H18 177°; C3-C4-C8-C9 -110°; C10-C11-N12-H21 156°", "energy_above_the_lowest_kj_per_mol": 0.0}
{"conformer": "2", "shape": "C2-C3-C4-C5 -176°; C3-C4-C5-O6 -24°; C4-C5-O7-H18 177°; C3-C4-C8-C9 -111°; C10-C11-N12-H21 -157°", "energy_above_the_lowest_kj_per_mol": 0.8}
{"conformer": "3", "shape": "C2-C3-C4-C5 -66°; C3-C4-C5-O6 -31°; C4-C5-O7-H18 177°; C3-C4-C8-C9 65°; C10-C11-N12-H21 26°", "energy_above_the_lowest_kj_per_mol": 1.0}
{"conformer": "4", "shape": "C2-C3-C4-C5 70°; C3-C4-C5-O6 -5°; C4-C5-O7-H18 180°; C3-C4-C8-C9 78°; C10-C11-N12-H21 -26°", "energy_above_the_lowest_kj_per_mol": 7.0}
{"conformer": "5", "shape": "C2-C3-C4-C5 -58°; C3-C4-C5-O6 144°; C4-C5-O7-H18 -179°; C3-C4-C8-C9 -118°; C10-C11-N12-H21 -157°", "energy_above_the_lowest_kj_per_mol": 7.0}

### N#CC[C@H](C(=O)O)c1ccccc1

{"conformer": "1", "shape": "C2-C3-C4-C5 -176°; C3-C4-C5-O6 -23°; C4-C5-O7-H17 177°; C3-C4-C8-C9 69°", "energy_above_the_lowest_kj_per_mol": 0.0}
{"conformer": "2", "shape": "C2-C3-C4-C5 -66°; C3-C4-C5-O6 -30°; C4-C5-O7-H17 177°; C3-C4-C8-C9 64°", "energy_above_the_lowest_kj_per_mol": 0.8}
{"conformer": "3", "shape": "C2-C3-C4-C5 69°; C3-C4-C5-O6 -2°; C4-C5-O7-H17 -180°; C3-C4-C8-C9 -99°", "energy_above_the_lowest_kj_per_mol": 6.6}
{"conformer": "4", "shape": "C2-C3-C4-C5 -59°; C3-C4-C5-O6 144°; C4-C5-O7-H17 -179°; C3-C4-C8-C9 60°", "energy_above_the_lowest_kj_per_mol": 7.0}

### N#CC[C@H](CC(=O)O)C(=O)O

{"conformer": "1", "shape": "C2-C3-C4-C5 -59°; C3-C4-C5-C6 -68°; C4-C5-C6-O7 -2°; C5-C6-O8-H17 180°; C3-C4-C9-O10 -19°", "energy_above_the_lowest_kj_per_mol": 0.0}
{"conformer": "2", "shape": "C2-C3-C4-C5 61°; C3-C4-C5-C6 68°; C4-C5-C6-O7 4°; C5-C6-O8-H17 -179°; C3-C4-C9-O10 139°", "energy_above_the_lowest_kj_per_mol": 2.5}
{"conformer": "3", "shape": "C2-C3-C4-C5 60°; C3-C4-C5-C6 168°; C4-C5-C6-O7 -18°; C5-C6-O8-H17 179°; C3-C4-C9-O10 124°", "energy_above_the_lowest_kj_per_mol": 5.3}
{"conformer": "4", "shape": "C2-C3-C4-C5 -60°; C3-C4-C5-C6 161°; C4-C5-C6-O7 11°; C5-C6-O8-H17 -179°; C3-C4-C9-O10 11°; hydrogen bond O11-H···O7 1.80 Å", "energy_above_the_lowest_kj_per_mol": 5.4}
{"conformer": "5", "shape": "C2-C3-C4-C5 -175°; C3-C4-C5-C6 69°; C4-C5-C6-O7 5°; C5-C6-O8-H17 -179°; C3-C4-C9-O10 26°", "energy_above_the_lowest_kj_per_mol": 7.4}

### N#CC[C@H](CC(N)=O)C(=O)O

{"conformer": "1", "shape": "C2-C3-C4-C5 -60°; C3-C4-C5-C6 153°; C4-C5-C6-N7 -149°; C5-C6-N7-H17 7°; C3-C4-C9-O10 4°; hydrogen bond O11-H···O8 1.68 Å", "energy_above_the_lowest_kj_per_mol": 0.0}
{"conformer": "2", "shape": "C2-C3-C4-C5 60°; C3-C4-C5-C6 67°; C4-C5-C6-N7 -167°; C5-C6-N7-H17 5°; C3-C4-C9-O10 142°", "energy_above_the_lowest_kj_per_mol": 5.5}
{"conformer": "3", "shape": "C2-C3-C4-C5 60°; C3-C4-C5-C6 167°; C4-C5-C6-N7 144°; C5-C6-N7-H17 -173°; C3-C4-C9-O10 128°", "energy_above_the_lowest_kj_per_mol": 7.8}
{"conformer": "4", "shape": "C2-C3-C4-C5 -60°; C3-C4-C5-C6 177°; C4-C5-C6-N7 174°; C5-C6-N7-H17 -176°; C3-C4-C9-O10 95°", "energy_above_the_lowest_kj_per_mol": 8.7}